**Calculated isomers (gas phase, 298.15 K)**

C15H15N7OS (±1 kcal/mol)

isomer: relative enthalpy (kcal/mol)
CNc1ncc(SCc2cccc(NC(=O)n3cncn3)c2)cn1: 0.0
O=C(N[C@H]1CCCSCc2cncnc21)c1n[nH]c2cncnc12: 17.4
O=C(Nc1cnc(SC[C@H]2CCN2)cn1)c1cccc2nn[nH]c12: 43.3
CC(C)c1nnc2c(n1)SCN2C(=O)Nc1cccc2nc[nH]c12: 1.8

C7H11NO4 (±0.2 kcal/mol)

CC(=O)O[C@H]1C[C@H](CN)C(=O)O1: 0.0
CC(=O)O[C@H]1C[C@@H](CN)C(=O)O1: 1.1